Computed bond lengths and angles of CC(=O)C[C@H]1C[C@@H]1/C=C/c1ccccc1 (gas phase, atoms numbered as in the SMILES, hydrogens last)

bond: length (Å)
C1-C2: 1.507
C2=O3: 1.211
C2-C4: 1.517
C4-C5: 1.499
C5-C6: 1.503
C6-C7: 1.513
C7-C8: 1.481
C8=C9: 1.339
C9-C10: 1.468
C10:C11: 1.398
C11:C12: 1.390
C12:C13: 1.389
C13:C14: 1.393
C14:C15: 1.387
C7-C5: 1.497
C15:C10: 1.400
C1-H16: 1.090
C1-H17: 1.091
C1-H18: 1.085
C4-H19: 1.095
C4-H20: 1.094
C5-H21: 1.080
C6-H22: 1.081
C6-H23: 1.080
C7-H24: 1.085
C8-H25: 1.085
C9-H26: 1.085
C11-H27: 1.082
C12-H28: 1.081
C13-H29: 1.081
C14-H30: 1.081
C15-H31: 1.081

angle: value (degrees)
C1-C2-O3: 121.9
C1-C2-C4: 116.3
O3-C2-C4: 121.8
C2-C4-C5: 112.7
C4-C5-C6: 120.5
C4-C5-C7: 119.5
C6-C5-C7: 60.6
C5-C6-C7: 59.5
C6-C7-C8: 120.5
C6-C7-C5: 59.9
C8-C7-C5: 121.2
C7-C8-C9: 123.5
C8-C9-C10: 126.0
C9-C10-C11: 118.8